## Computed conformers (gas phase, atoms numbered as in the SMILES, hydrogens last, machine-learned potential, ±0.4 kJ/mol)

### OB(O/C=N/[C@@H]1C[C@H]2CCCCC[C@@H]2N1)c1cnsn1

{"conformer": "1", "shape": "H21-O1-B2-O3 0°; O1-B2-O3-C4 1°; B2-O3-C4-N5 0°; C4-N5-C6-C7 115°; O1-B2-C16-C17 0°; hydrogen bond O1-H···N5 1.82 Å", "energy_above_the_lowest_kj_per_mol": 0.00}
{"conformer": "2", "shape": "H21-O1-B2-O3 0°; O1-B2-O3-C4 -1°; B2-O3-C4-N5 1°; C4-N5-C6-C7 -127°; O1-B2-C16-C17 2°; hydrogen bond O1-H···N5 1.83 Å", "energy_above_the_lowest_kj_per_mol": 0.64}
{"conformer": "3", "shape": "H21-O1-B2-O3 0°; O1-B2-O3-C4 0°; B2-O3-C4-N5 1°; C4-N5-C6-C7 112°; O1-B2-C16-C17 1°; hydrogen bond O1-H···N5 1.83 Å", "energy_above_the_lowest_kj_per_mol": 5.89}
{"conformer": "4", "shape": "H21-O1-B2-O3 -1°; O1-B2-O3-C4 0°; B2-O3-C4-N5 4°; C4-N5-C6-C7 -127°; O1-B2-C16-C17 0°; hydrogen bond O1-H···N5 1.84 Å", "energy_above_the_lowest_kj_per_mol": 6.64}
{"conformer": "5", "shape": "H21-O1-B2-O3 180°; O1-B2-O3-C4 0°; B2-O3-C4-N5 180°; C4-N5-C6-C7 -121°; O1-B2-C16-C17 180°", "energy_above_the_lowest_kj_per_mol": 20.62}

### CN(C)COC(=S)CP(C)C

{"conformer": "1", "shape": "C1-N2-C4-O5 66°; N2-C4-O5-C6 180°; C4-O5-C6-S7 1°; O5-C6-C8-P9 88°; C6-C8-P9-C10 -41°", "energy_above_the_lowest_kj_per_mol": 0.00}
{"conformer": "2", "shape": "C1-N2-C4-O5 -66°; N2-C4-O5-C6 173°; C4-O5-C6-S7 2°; O5-C6-C8-P9 75°; C6-C8-P9-C10 73°", "energy_above_the_lowest_kj_per_mol": 4.28}
{"conformer": "3", "shape": "C1-N2-C4-O5 -70°; N2-C4-O5-C6 105°; C4-O5-C6-S7 8°; O5-C6-C8-P9 80°; C6-C8-P9-C10 79°", "energy_above_the_lowest_kj_per_mol": 4.99}
{"conformer": "4", "shape": "C1-N2-C4-O5 -66°; N2-C4-O5-C6 179°; C4-O5-C6-S7 0°; O5-C6-C8-P9 94°; C6-C8-P9-C10 -168°", "energy_above_the_lowest_kj_per_mol": 7.20}
{"conformer": "5", "shape": "C1-N2-C4-O5 67°; N2-C4-O5-C6 -175°; C4-O5-C6-S7 -1°; O5-C6-C8-P9 -59°; C6-C8-P9-C10 92°", "energy_above_the_lowest_kj_per_mol": 7.95}

### Cc1cc([C@@H](C)[C@@H]2CCS[C@@H]2OC(F)(F)F)cc(N(C)C)c1

{"conformer": "1", "shape": "C3-C4-C5-C6 -61°; C4-C5-C7-C8 176°; S10-C11-O12-C13 81°; C11-O12-C13-F14 -70°; C17-C18-N19-C20 17°", "energy_above_the_lowest_kj_per_mol": 0.00}
{"conformer": "2", "shape": "C3-C4-C5-C6 -63°; C4-C5-C7-C8 173°; S10-C11-O12-C13 83°; C11-O12-C13-F14 -69°; C17-C18-N19-C20 43°", "energy_above_the_lowest_kj_per_mol": 1.16}
{"conformer": "3", "shape": "C3-C4-C5-C6 111°; C4-C5-C7-C8 171°; S10-C11-O12-C13 86°; C11-O12-C13-F14 178°; C17-C18-N19-C20 -161°", "energy_above_the_lowest_kj_per_mol": 1.93}
{"conformer": "4", "shape": "C3-C4-C5-C6 118°; C4-C5-C7-C8 174°; S10-C11-O12-C13 84°; C11-O12-C13-F14 56°; C17-C18-N19-C20 18°", "energy_above_the_lowest_kj_per_mol": 2.23}
{"conformer": "5", "shape": "C3-C4-C5-C6 115°; C4-C5-C7-C8 173°; S10-C11-O12-C13 85°; C11-O12-C13-F14 -64°; C17-C18-N19-C20 163°", "energy_above_the_lowest_kj_per_mol": 2.32}

### Cc1cc([C@@H](C)[C@H]2CCS[C@@H]2OC(F)(F)F)cc(N(C)C)c1

{"conformer": "1", "shape": "C3-C4-C5-C6 -61°; C4-C5-C7-C8 53°; S10-C11-O12-C13 94°; C11-O12-C13-F14 64°; C17-C18-N19-C20 19°", "energy_above_the_lowest_kj_per_mol": 0.00}
{"conformer": "2", "shape": "C3-C4-C5-C6 -43°; C4-C5-C7-C8 -59°; S10-C11-O12-C13 89°; C11-O12-C13-F14 -174°; C17-C18-N19-C20 164°", "energy_above_the_lowest_kj_per_mol": 0.66}
{"conformer": "3", "shape": "C3-C4-C5-C6 118°; C4-C5-C7-C8 53°; S10-C11-O12-C13 139°; C11-O12-C13-F14 -62°; C17-C18-N19-C20 18°", "energy_above_the_lowest_kj_per_mol": 1.17}
{"conformer": "4", "shape": "C3-C4-C5-C6 -64°; C4-C5-C7-C8 53°; S10-C11-O12-C13 138°; C11-O12-C13-F14 58°; C17-C18-N19-C20 18°", "energy_above_the_lowest_kj_per_mol": 1.29}
{"conformer": "5", "shape": "C3-C4-C5-C6 -61°; C4-C5-C7-C8 53°; S10-C11-O12-C13 136°; C11-O12-C13-F14 -63°; C17-C18-N19-C20 -164°", "energy_above_the_lowest_kj_per_mol": 1.42}